Geometry (calculated, gas phase, Å, at the energy minimum)

**C#C[C@H]1C[C@H](CO)OC1=O, C7H8O3**

Rotational constants (GHz): 2.364, 0.984, 0.805

18
C#C[C@H]1C[C@H](CO)OC1=O
C -0.493 0.103 1.397
C -0.679 -0.724 0.125
H 2.310 -1.555 -0.919
H -0.302 0.855 -1.321
H -0.569 -0.476 2.314
C 0.949 0.598 1.243
C 0.216 0.008 -0.866
H -0.295 -1.732 0.275
H 1.453 -0.240 -2.592
C 0.831 -0.859 -1.941
H -2.778 3.046 1.491
O 1.690 0.980 2.094
H 0.034 -1.294 -2.544
C -1.392 1.254 1.455
H -1.713 -0.771 -0.208
O 1.298 0.532 -0.066
C -2.129 2.206 1.463
O 1.569 -1.932 -1.399

**C#C[C@H]1C[C@@H](CO)OC1=O, C7H8O3**

Rotational constants (GHz): 2.303, 0.937, 0.799

18
C#C[C@H]1C[C@@H](CO)OC1=O
C -1.140 -0.496 0.243
O 0.006 -1.870 1.881
C 2.730 1.647 -1.704
H -2.104 -0.377 -0.259
C 1.615 1.366 -1.350
H 0.880 -0.973 -0.307
O -0.925 0.672 1.064
H -0.242 -0.995 -1.682
O 0.218 2.595 0.944
H -0.454 1.428 -1.625
H -1.349 -2.592 0.572
C -0.103 1.560 0.448
H 3.713 1.907 -2.010
H 0.117 -1.106 2.453
C -1.197 -1.692 1.167
C 0.011 -0.493 -0.752
H -2.047 -1.582 1.844
C 0.273 1.002 -0.926